Computed enthalpies of homolysis (gas phase, 298.15 K, from a machine-learned potential, ±0.5 kcal/mol)

CSCC(=O)CO

bond	radicals formed	enthalpy of homolysis (kcal/mol)
O-H	CSCC(=O)C[O] + hydrogen atom, [H]	107.5
C-H	[CH2]SCC(=O)CO + hydrogen atom, [H]	94.9
C-O	[CH2]C(=O)CSC + hydroxyl radical, [OH]	89.5
C-H	CS[CH]C(=O)CO + hydrogen atom, [H]	83.7
C-C	CSC[C]=O + [CH2]O	82.9
C-H	CSCC(=O)[CH]O + hydrogen atom, [H]	80.7
C-C	[CH2]SC + O=[C]CO	79.0
C-S	methyl radical, [CH3] + O=C(CO)C[S]	75.8
C-S	C[S] + [CH2]C(=O)CO	67.2

Cc1ccc([N+](=O)[O-])o1

bond	radicals formed	enthalpy of homolysis (kcal/mol)
C-H	Cc1c[c]c([N+](=O)[O-])o1 + hydrogen atom, [H]	121.9
C-H	Cc1[c]cc([N+](=O)[O-])o1 + hydrogen atom, [H]	120.4
C-C	methyl radical, [CH3] + O=[N+]([O-])c1cc[c]o1	115.0
C-H	[CH2]c1ccc([N+](=O)[O-])o1 + hydrogen atom, [H]	86.8
C-N	Cc1cc[c]o1 + O=[N+][O-]	76.5

CS(=O)(=O)c1cccc2cc(C(F)(F)F)[nH]c12

bond	radicals formed	enthalpy of homolysis (kcal/mol)
C-H	CS(=O)(=O)c1cccc2[c]c(C(F)(F)F)[nH]c12 + hydrogen atom, [H]	121.2
C-F	CS(=O)(=O)c1cccc2cc([C](F)F)[nH]c12 + fluorine atom, [F]	117.7
C-C	CS(=O)(=O)c1cccc2c[c][nH]c12 + F[C](F)F	115.3
C-H	CS(=O)(=O)c1[c]ccc2cc(C(F)(F)F)[nH]c12 + hydrogen atom, [H]	114.8
C-H	CS(=O)(=O)c1c[c]cc2cc(C(F)(F)F)[nH]c12 + hydrogen atom, [H]	113.8
C-H	CS(=O)(=O)c1cc[c]c2cc(C(F)(F)F)[nH]c12 + hydrogen atom, [H]	113.6
C-H	[CH2]S(=O)(=O)c1cccc2cc(C(F)(F)F)[nH]c12 + hydrogen atom, [H]	104.2
N-H	CS(=O)(=O)c1cccc2c1[N]C(C(F)(F)F)=C2 + hydrogen atom, [H]	99.4
C-S	C[S](=O)=O + FC(F)(F)c1cc2ccc[c]c2[nH]1	87.4
C-S	methyl radical, [CH3] + O=[S](=O)c1cccc2cc(C(F)(F)F)[nH]c12	72.6